## Heats of reaction, calculated (isolated molecules, 298.15 K, ±3 kJ/mol)

{"reaction": "COCC(O)O -> COC=CO + O", "type": "loss of water", "reaction_enthalpy_kj_per_mol": 58.4, "gibbs_energy_of_reaction_kj_per_mol": 9.6}
{"reaction": "COCC(O)O + ClCl -> OC(O)COCCl + Cl", "type": "chlorination of a saturated carbon", "reaction_enthalpy_kj_per_mol": -135.0, "gibbs_energy_of_reaction_kj_per_mol": -132.2}
{"reaction": "O=NOC[N+](=O)[O-] + O -> O=[N+]([O-])CO + O=NO", "type": "hydrolysis of the nitrite", "reaction_enthalpy_kj_per_mol": 4.3, "gibbs_energy_of_reaction_kj_per_mol": 0.3}
{"reaction": "O=NOC[N+](=O)[O-] + 3 [H][H] -> NCON=O + 2 O", "type": "reduction of the nitro group with hydrogen", "reaction_enthalpy_kj_per_mol": -466.7, "gibbs_energy_of_reaction_kj_per_mol": -451.9}
{"reaction": "COCN=CCC=O + CO -> COCN=CCC(O)OC", "type": "addition of methanol to the carbonyl group", "reaction_enthalpy_kj_per_mol": -54.1, "gibbs_energy_of_reaction_kj_per_mol": 0.0}
{"reaction": "COCN=CCC=O + CN -> CN=CCC=NCOC + O", "type": "imine formation with methylamine", "reaction_enthalpy_kj_per_mol": -21.0, "gibbs_energy_of_reaction_kj_per_mol": -14.3}
{"reaction": "CC(=O)CC(O)C(C)O + [H][H] -> CC(O)CC(O)C(C)O", "type": "hydrogenation of the C=O bond", "reaction_enthalpy_kj_per_mol": -53.5, "gibbs_energy_of_reaction_kj_per_mol": -15.5}
{"reaction": "CC(=O)CC(O)C(C)O + C -> CC(=O)CC(C)O + CCO", "type": "exchange of groups with methane", "reaction_enthalpy_kj_per_mol": 33.9, "gibbs_energy_of_reaction_kj_per_mol": 22.3}
{"reaction": "NC1Cc2conc2C1 + ClCl -> NC1Cc2nocc2C1Cl + Cl", "type": "chlorination of a saturated carbon", "reaction_enthalpy_kj_per_mol": -126.7, "gibbs_energy_of_reaction_kj_per_mol": -123.9}
{"reaction": "NC1Cc2conc2C1 + O[N+](=O)[O-] -> NC1Cc2noc([N+](=O)[O-])c2C1 + O", "type": "nitration of the aromatic ring with nitric acid", "reaction_enthalpy_kj_per_mol": -94.5, "gibbs_energy_of_reaction_kj_per_mol": -89.9}
{"reaction": "CP(C)C1CCCCN1 + ClCl -> CP(C)C1NCCCC1Cl + Cl", "type": "chlorination of a saturated carbon", "reaction_enthalpy_kj_per_mol": -130.9, "gibbs_energy_of_reaction_kj_per_mol": -128.0}
{"reaction": "CP(C)C1CCCCN1 + ClCl -> CP(C)C1CC(Cl)CCN1 + Cl", "type": "chlorination of a saturated carbon", "reaction_enthalpy_kj_per_mol": -133.0, "gibbs_energy_of_reaction_kj_per_mol": -129.9}